## Calculated reaction thermochemistry (isolated molecules, 298.15 K, machine-learned potential, ±0.5 kcal/mol)

reaction                                                                reaction enthalpy (kcal/mol)  ΔG (kcal/mol)
CCC(F)F + methane, C → ethane, CC + CC(F)F                              2.4                           1.6
Nc1csc(Cl)n1 + chlorine, ClCl → Nc1nc(Cl)sc1Cl + hydrogen chloride, Cl  -25.3                         -24.9
CC(=O)C=C(O)Br + water, O → CC(O)(O)C=C(O)Br                            4.9                           16.4
BCOC + chlorine, ClCl → BCOCCl + hydrogen chloride, Cl                  -32.8                         -32.3
CC(=O)OC(O)S + chlorine, ClCl → O=C(CCl)OC(O)S + hydrogen chloride, Cl  -22.4                         -21.6
OB(O)CCCF + methane, C → CCB(O)O + CCF                                  4.0                           1.5